Tautomeric equilibria, computed (isolated molecules, 298.15 K, ±0.3 to 0.8 kcal/mol)

tautomer A,tautomer B,ΔH (A to B) (kcal/mol),ΔG (A to B) (kcal/mol)
CCCOC(=O)NCSC,CCCOC(O)=NCSC,18.1,18.6
FC(F)(F)c1cc(Br)[nH]n1,FC(F)(F)c1cc(Br)n[nH]1,0.5,0.4
CN(CO)C(=O)CC1CC1,CN(CO)C(O)=CC1CC1,21.0,21.2
CC(=O)NCC(=O)c1cccc(C(F)(F)F)c1,CC(=O)NC=C(O)c1cccc(C(F)(F)F)c1,6.1,7.2
CC(=O)NCC(=O)c1cccc(C(F)(F)F)c1,CC(O)=NCC(=O)c1cccc(C(F)(F)F)c1,13.5,15.2
CC(=O)NCC(=O)c1cccc(C(F)(F)F)c1,CC(O)=NC=C(O)c1cccc(C(F)(F)F)c1,15.4,16.0
CC(=O)NCC(=O)c1cccc(C(F)(F)F)c1,C=C(O)NC=C(O)c1cccc(C(F)(F)F)c1,32.9,33.6
CCOC(=O)NCC1CC1,CCOC(O)=NCC1CC1,19.4,19.8
COC(=O)c1cccc(C(=O)NCC(F)(F)F)c1,COC(=O)c1cccc(C(O)=NCC(F)(F)F)c1,13.5,13.4
CSCC(=O)C=CC[N+](=O)[O-],CSC=C(O)CC=C[N+](=O)[O-],7.0,7.0
CSCC(=O)C=CC[N+](=O)[O-],CSCC(O)=CC=C[N+](=O)[O-],3.7,4.4
CSCC(=O)C=CC[N+](=O)[O-],CSCC(=O)C=CC=[N+]([O-])O,5.0,5.2
CSCC(=O)C=CC[N+](=O)[O-],CSCC(=O)CC=C=[N+]([O-])O,39.1,38.4
Oc1cnco1,O=C1CN=CO1,-12.6,-11.9